# Enthalpies of homolysis (computed, gas phase, 298.15 K, some bonds left out, ±0.6 kcal/mol)

## C=CC1CCCC(C(C)=O)O1

bond  radicals formed                enthalpy of homolysis (kcal/mol)
C-H   [CH]=CC1CCCC(C(C)=O)O1 + [H]   111.5
C-H   C=[C]C1CCCC(C(C)=O)O1 + [H]    109.7
C-H   C=CC1[CH]CCC(C(C)=O)O1 + [H]   101.0
C-H   C=CC1CC[CH]C(C(C)=O)O1 + [H]   100.4
C-H   C=CC1C[CH]CC(C(C)=O)O1 + [H]   99.2
C-C   [CH]=C + CC(=O)C1CCC[CH]O1     98.6
C-H   [CH2]C(=O)C1CCCC(C=C)O1 + [H]  95.7
C-C   C=CC1CCCC([C]=O)O1 + [CH3]     86.2
C-H   C=C[C]1CCCC(C(C)=O)O1 + [H]    82.9
C-C   C=CC1CCC[CH]O1 + C[C]=O        80.7

## COCC(=O)Nc1cccc(OC)c1

bond  radicals formed                  enthalpy of homolysis (kcal/mol)
C-N   COCC([NH])=O + COc1c[c]ccc1      114.6
C-H   COCC(=O)Nc1[c]ccc(OC)c1 + [H]    114.3
C-H   COCC(=O)Nc1cc[c]c(OC)c1 + [H]    114.1
C-H   COCC(=O)Nc1[c]c(OC)ccc1 + [H]    112.9
C-H   COCC(=O)Nc1c[c]cc(OC)c1 + [H]    112.8
C-O   COCC(=O)Nc1c[c]ccc1 + C[O]       102.5
N-H   COCC(=O)[N]c1cccc(OC)c1 + [H]    102.3
C-H   [CH2]Oc1cccc(NC(=O)COC)c1 + [H]  98.0
C-H   [CH2]OCC(=O)Nc1cccc(OC)c1 + [H]  97.4
C-H   CO[CH]C(=O)Nc1cccc(OC)c1 + [H]   88.9
C-N   COC[C]=O + COc1cccc([NH])c1      86.5
C-C   [CH2]OC + COc1cccc(N[C]=O)c1     85.5
C-O   [CH3] + COc1cccc(NC(=O)C[O])c1   83.8
C-O   C[O] + [CH2]C(=O)Nc1cccc(OC)c1   82.9
C-O   COCC(=O)Nc1cccc([O])c1 + [CH3]   65.7